Bond lengths and angles of C[C@H]1S[C@](N)(S(N)(=O)=O)[C@H]2CCNC[C@H]2[C@H]1[Si](C)(C)C (calculated, isolated molecules, atoms numbered as in the SMILES, hydrogens last)

bond	length (Å)
C1-C2	1.524
C2-S3	1.826
S3-C4	1.821
C4-N5	1.440
C4-S6	1.861
S6-N7	1.643
S6=O8	1.435
S6=O9	1.429
C4-C10	1.546
C10-C11	1.543
C11-C12	1.530
C12-N13	1.459
N13-C14	1.460
C14-C15	1.535
C15-C16	1.536
C16-Si17	1.902
Si17-C18	1.871
Si17-C19	1.871
Si17-C20	1.874
C16-C2	1.529
C15-C10	1.544
C1-H21	1.085
C1-H22	1.089
C1-H23	1.091
C2-H24	1.093
N5-H25	1.013
N5-H26	1.014
N7-H27	1.009
N7-H28	1.010
C10-H29	1.092
C11-H30	1.089
C11-H31	1.094
C12-H32	1.090
C12-H33	1.090
N13-H34	1.014
C14-H35	1.089
C14-H36	1.087
C15-H37	1.099
C16-H38	1.102
C18-H39	1.091
C18-H40	1.091
C18-H41	1.091
C19-H42	1.091
C19-H43	1.092
C19-H44	1.091
C20-H45	1.089
C20-H46	1.093
C20-H47	1.090

angle	value (degrees)
C1-C2-S3	111.5
C1-C2-C16	117.1
S3-C2-C16	111.2
C2-S3-C4	102.2
S3-C4-N5	109.8
S3-C4-S6	103.9
S3-C4-C10	112.3
N5-C4-S6	109.3
N5-C4-C10	114.9
S6-C4-C10	106.0
C4-S6-N7	102.9
C4-S6-O8	106.9
C4-S6-O9	109.5
N7-S6-O8	105.1